## Reaction enthalpies from bond strengths, calculated (gas phase, 298.15 K, bond dissociation enthalpies in kJ/mol, ±2 kJ/mol)

C=Cc1ncccn1 + ClCl (chlorine) → Cl (hydrogen chloride) + C=Cc1nccc(Cl)n1
Broken: H-C in C=Cc1ncccn1 443.6, Cl-Cl in ClCl (chlorine) 242.0
Formed: H-Cl in Cl (hydrogen chloride) 431.1, C-Cl in C=Cc1nccc(Cl)n1 384.5
ΔH = 685.6 - 815.6 = -130.0 kJ/mol

CC(=O)c1coc(F)n1 + N (ammonia) → NC(=O)c1coc(F)n1 + C (methane)
Broken: C-C in CC(=O)c1coc(F)n1 370.1, N-H in N (ammonia) 448.6
Formed: C-N in NC(=O)c1coc(F)n1 434.6, C-H in C (methane) 438.0
ΔH = 818.7 - 872.6 = -53.9 kJ/mol

C#CCC(=O)NO + O (water) → O=C(CO)NO + C#C (acetylene)
Broken: C-C in C#CCC(=O)NO 505.2, O-H in O (water) 496.4
Formed: C-O in O=C(CO)NO 375.9, C-H in C#C (acetylene) 557.2
ΔH = 1001.6 - 933.1 = 68.5 kJ/mol

C=CC=C(O)CC=C + C (methane) → C=CCC (1-butene) + C=CC=CO
Broken: C-C in C=CC=C(O)CC=C 370.0, C-H in C (methane) 438.0
Formed: C-C in C=CCC (1-butene) 313.6, C-H in C=CC=CO 460.3
ΔH = 808.0 - 773.9 = 34.1 kJ/mol

O=C(CO)CC(F)F + [H][H] (hydrogen) → CC(=O)CC(F)F + O (water)
Broken: C-O in O=C(CO)CC(F)F 374.2, H-H in [H][H] (hydrogen) 435.4
Formed: C-H in CC(=O)CC(F)F 402.6, O-H in O (water) 496.4
ΔH = 809.6 - 899.0 = -89.4 kJ/mol

O=S(=O)(CS)NCO + C (methane) → CCNS(=O)(=O)CS + O (water)
Broken: C-O in O=S(=O)(CS)NCO 396.9, C-H in C (methane) 438.0
Formed: C-C in CCNS(=O)(=O)CS 358.1, O-H in O (water) 496.4
ΔH = 834.9 - 854.5 = -19.6 kJ/mol